Tautomeric equilibria, computed (isolated molecules, 298.15 K, ±1.4 to 3 kJ/mol)

tautomer A: tautomer B, ΔH (A to B) (kJ/mol), ΔG (A to B) (kJ/mol), B at equilibrium (%)
- C#CCOC(=O)C(N)=C(N)O: C#CCOC(=O)C(N)C(N)=O, -19, -22, >99
- C#CCOC(O)=C(N)C(=N)O: C#CCOC(=O)C(N)C(N)=O, -81, -87, >99
- C#CCOC(O)C(=N)C(=N)O: C#CCOC(=O)C(N)C(N)=O, -115, -119, >99
- C#CCOC(=O)C(N)C(=N)O: C#CCOC(=O)C(N)C(N)=O, -52, -54, >99
- C=CCC(N=O)[N+](=O)[O-]: C=CCC(=NO)[N+](=O)[O-], -56, -54, >99
- CC(=O)NC1=NN=C(N(C)C)C1: CC(=O)Nc1cc(N(C)C)[nH]n1, -34, -34, >99
- CC(=O)N=C1CC(N(C)C)=NN1: CC(=O)Nc1cc(N(C)C)[nH]n1, -33, -35, >99
- CC(O)=Nc1cc(N(C)C)[nH]n1: CC(=O)Nc1cc(N(C)C)[nH]n1, -25, -29, >99
- CC(O)=Nc1cc(N(C)C)n[nH]1: CC(=O)Nc1cc(N(C)C)[nH]n1, -38, -42, >99
- CC(=O)OCC(=S)C(O)NCS: CC(=O)OCC(S)C(=O)NCS, -126, -127, >99
- CC(=O)OCC(S)C(O)=NCS: CC(=O)OCC(S)C(=O)NCS, -68, -68, >99
- C=C(O)OCC(S)=C(O)NCS: CC(=O)OCC(S)C(=O)NCS, -207, -207, >99
- C=C(O)OCC(S)C(=O)NCS: CC(=O)OCC(S)C(=O)NCS, -119, -120, >99
- O=C1C=NC(=S)CN1: Oc1cnc(S)cn1, -66, -65, >99
- O=C1CN=C(S)C=N1: Oc1cnc(S)cn1, -83, -81, >99
- OC1=NCC(=S)N=C1: Oc1cnc(S)cn1, -97, -97, >99
- Oc1c[nH]c(=S)cn1: Oc1cnc(S)cn1, -26, -28, >99
- C=C(O)ON1CCC(C#N)CC1: CC(=O)ON1CCC(C#N)CC1, -98, -101, >99
- [SiH3]c1cc(=S)o[nH]1: [SiH3]c1cc(S)on1, -40, -45, >99
- [SiH3]C1=NOC(=S)C1: [SiH3]c1cc(S)on1, -27, -31, >99
- CS(=O)(=O)N1CCC(c2ccccc2)C=C1O: CS(=O)(=O)N1CCC(c2ccccc2)CC1=O, -62, -62, >99
- C=CC(O)C(O)CC=C(C)O: C=CC(O)C(O)CCC(C)=O, -37, -39, >99
- C=CC(O)C(O)CCC(=C)O: C=CC(O)C(O)CCC(C)=O, -52, -54, >99
- [O-][N+](O)=C1CCC(O)CC1C1CC1: O=[N+]([O-])C1CCC(O)CC1C1CC1, -58, -57, >99
- COC(=O)N1CC(C(F)(F)F)C=C1O: COC(=O)N1CC(C(F)(F)F)CC1=O, -57, -59, >99